# Enthalpies of isomers (computed, isolated molecules, 298.15 K)

## C6H7NO3 (±0.2 kcal/mol)

isomer: relative enthalpy (kcal/mol)
C=C[C@@H]1C(=O)NC(=O)[C@@H]1O: 1.7
C=C[C@@H]1C(=O)NC(=O)[C@H]1O: 0.0

## C8H11F3 (±0.5 kcal/mol)

C/C(=C\C(F)(F)F)C1CCC1: 18.7
FC(F)(F)[C@@H]1C[C@H]2CCC[C@H]21: 0.0